Bond dissociation enthalpies (computed, isolated molecules, 298.15 K, some bonds left out, machine-learned potential, ±0.03 eV):

C[Si](C)(C)C1(CCCc2cccnc2)CCCCOC1

| bond | radicals formed | bond dissociation enthalpy (eV) |
| --- | --- | --- |
| C-C | [CH2]CC1([Si](C)(C)C)CCCCOC1 + [CH2]c1cccnc1 | 3.348 |
| C-C | C[Si](C)(C)[C]1CCCCOC1 + [CH2]CCc1cccnc1 | 3.411 |
| C-Si | C[Si](C)C + c1cncc(CCC[C]2CCCCOC2)c1 | 3.496 |
| C-C | [CH2]C1([Si](C)(C)C)CCCCOC1 + [CH2]Cc1cccnc1 | 3.695 |
| C-H | C[Si](C)(C)C1(CC[CH]c2cccnc2)CCCCOC1 + [H] | 3.880 |
| C-Si | [CH3] + C[Si](C)C1(CCCc2cccnc2)CCCCOC1 | 3.981 |
| C-H | C[Si](C)(C)C1(CCCc2cccnc2)[CH]OCCCC1 + [H] | 4.053 |
| C-H | C[Si](C)(C)C1(CCCc2cccnc2)CCC[CH]OC1 + [H] | 4.070 |
| C-H | C[Si](C)(C)C1(CCCc2cccnc2)[CH]CCCOC1 + [H] | 4.086 |
| C-H | C[Si](C)(C)C1([CH]CCc2cccnc2)CCCCOC1 + [H] | 4.095 |
| C-H | C[Si](C)(C)C1(CCCc2cccnc2)CC[CH]COC1 + [H] | 4.210 |
| C-H | C[Si](C)(C)C1(CCCc2cccnc2)C[CH]CCOC1 + [H] | 4.220 |
| C-H | C[Si](C)(C)C1(C[CH]Cc2cccnc2)CCCCOC1 + [H] | 4.221 |
| C-H | [CH2][Si](C)(C)C1(CCCc2cccnc2)CCCCOC1 + [H] | 4.329 |
| C-C | [CH2]CCC1([Si](C)(C)C)CCCCOC1 + [c]1cccnc1 | 4.502 |
| C-H | C[Si](C)(C)C1(CCCc2[c]nccc2)CCCCOC1 + [H] | 4.617 |
| C-H | C[Si](C)(C)C1(CCCc2cc[c]nc2)CCCCOC1 + [H] | 4.630 |
| C-H | C[Si](C)(C)C1(CCCc2[c]ccnc2)CCCCOC1 + [H] | 4.849 |
| C-H | C[Si](C)(C)C1(CCCc2c[c]cnc2)CCCCOC1 + [H] | 4.893 |

CC(CCc1ccccc1)OC(=O)CP(C)C

| bond | radicals formed | bond dissociation enthalpy (eV) |
| --- | --- | --- |
| C-P | [CH2]C(=O)OC(C)CCc1ccccc1 + C[P]C | 3.150 |
| C-P | C[P]CC(=O)OC(C)CCc1ccccc1 + [CH3] | 3.284 |
| C-C | [CH2]C(C)OC(=O)CP(C)C + [CH2]c1ccccc1 | 3.446 |
| C-H | CC(C[CH]c1ccccc1)OC(=O)CP(C)C + [H] | 3.845 |
| C-C | CC(CCc1ccccc1)O[C]=O + [CH2]P(C)C | 3.882 |
| C-C | [CH3] + CP(C)CC(=O)O[CH]CCc1ccccc1 | 3.901 |
| C-C | C[CH]OC(=O)CP(C)C + [CH2]Cc1ccccc1 | 3.933 |
| C-O | C[CH]CCc1ccccc1 + CP(C)CC([O])=O | 3.977 |
| C-H | CC(CCc1ccccc1)OC(=O)[CH]P(C)C + [H] | 4.052 |
| C-H | [CH2]P(C)CC(=O)OC(C)CCc1ccccc1 + [H] | 4.280 |
| C-H | C[C](CCc1ccccc1)OC(=O)CP(C)C + [H] | 4.340 |
| C-H | CC([CH]Cc1ccccc1)OC(=O)CP(C)C + [H] | 4.348 |
| C-O | CC([O])CCc1ccccc1 + CP(C)C[C]=O | 4.412 |
| C-H | [CH2]C(CCc1ccccc1)OC(=O)CP(C)C + [H] | 4.479 |
| C-C | [CH2]CC(C)OC(=O)CP(C)C + [c]1ccccc1 | 4.531 |
| C-H | CC(CCc1c[c]ccc1)OC(=O)CP(C)C + [H] | 4.873 |
| C-H | CC(CCc1[c]cccc1)OC(=O)CP(C)C + [H] | 4.883 |
| C-H | CC(CCc1cc[c]cc1)OC(=O)CP(C)C + [H] | 4.892 |

CC(=O)C1CCCC1C(=O)O

| bond | radicals formed | bond dissociation enthalpy (eV) |
| --- | --- | --- |
| C-C | C[C]=O + O=C(O)C1[CH]CCC1 | 3.530 |
| C-C | [CH3] + O=[C]C1CCCC1C(=O)O | 3.685 |
| C-H | CC(=O)[C]1CCCC1C(=O)O + [H] | 3.697 |
| C-H | CC(=O)C1CCC[C]1C(=O)O + [H] | 3.853 |
| C-C | CC(=O)C1[CH]CCC1 + O=[C]O | 3.927 |
| C-H | [CH2]C(=O)C1CCCC1C(=O)O + [H] | 4.173 |
| C-H | CC(=O)C1[CH]CCC1C(=O)O + [H] | 4.204 |
| C-H | CC(=O)C1C[CH]CC1C(=O)O + [H] | 4.217 |
| C-H | CC(=O)C1CC[CH]C1C(=O)O + [H] | 4.237 |
| O-H | CC(=O)C1CCCC1C([O])=O + [H] | 4.741 |
| C-O | CC(=O)C1CCCC1[C]=O + [OH] | 4.741 |

OCn1cncn1

| bond | radicals formed | bond dissociation enthalpy (eV) |
| --- | --- | --- |
| C-O | [OH] + [CH2]n1cncn1 | 3.981 |
| C-H | O[CH]n1cncn1 + [H] | 4.023 |
| C-N | [CH2]O + C1=NC=N[N]1 | 4.165 |
| O-H | [O]Cn1cncn1 + [H] | 4.664 |
| C-H | OCn1cn[c]n1 + [H] | 5.145 |
| C-H | OCn1[c]ncn1 + [H] | 5.146 |

C=Cc1ccc2c(Cc3ccccc3)c[nH]c2c1

| bond | radicals formed | bond dissociation enthalpy (eV) |
| --- | --- | --- |
| C-H | C=Cc1ccc2c([CH]c3ccccc3)c[nH]c2c1 + [H] | 3.603 |
| N-H | C=Cc1ccc2c(c1)[N]C=C2Cc1ccccc1 + [H] | 3.882 |
| C-C | [CH2]c1c[nH]c2cc(C=C)ccc12 + [c]1ccccc1 | 3.940 |
| C-C | C=Cc1ccc2[c]c[nH]c2c1 + [CH2]c1ccccc1 | 4.273 |
| C-H | C=[C]c1ccc2c(Cc3ccccc3)c[nH]c2c1 + [H] | 4.460 |
| C-H | [CH]=Cc1ccc2c(Cc3ccccc3)c[nH]c2c1 + [H] | 4.808 |
| C-H | C=Cc1ccc2c(Cc3c[c]ccc3)c[nH]c2c1 + [H] | 4.870 |
| C-H | C=Cc1[c]cc2c(Cc3ccccc3)c[nH]c2c1 + [H] | 4.875 |
| C-H | C=Cc1ccc2c(Cc3[c]cccc3)c[nH]c2c1 + [H] | 4.889 |
| C-H | C=Cc1ccc2c(Cc3cc[c]cc3)c[nH]c2c1 + [H] | 4.891 |
| C-H | C=Cc1[c]c2[nH]cc(Cc3ccccc3)c2cc1 + [H] | 4.915 |
| C-H | C=Cc1c[c]c2c(Cc3ccccc3)c[nH]c2c1 + [H] | 4.916 |
| C-C | [CH]=C + [c]1ccc2c(Cc3ccccc3)c[nH]c2c1 | 5.043 |
| C-H | C=Cc1ccc2c(Cc3ccccc3)[c][nH]c2c1 + [H] | 5.171 |

COC(=O)CC(=O)OC(=O)CN

| bond | radicals formed | bond dissociation enthalpy (eV) |
| --- | --- | --- |
| C-H | COC(=O)CC(=O)OC(=O)[CH]N + [H] | 3.451 |
| C-N | [CH2]C(=O)OC(=O)CC(=O)OC + [NH2] | 3.563 |
| C-C | [CH2]C(=O)OC + NCC(=O)O[C]=O | 3.662 |
| C-C | COC(=O)CC(=O)O[C]=O + [CH2]N | 3.674 |
| C-C | CO[C]=O + [CH2]C(=O)OC(=O)CN | 3.825 |
| C-O | [CH3] + NCC(=O)OC(=O)CC([O])=O | 3.911 |
| C-O | COC(=O)CC([O])=O + NC[C]=O | 3.958 |
| C-H | COC(=O)[CH]C(=O)OC(=O)CN + [H] | 4.091 |
| C-H | [CH2]OC(=O)CC(=O)OC(=O)CN + [H] | 4.349 |
| C-O | C[O] + NCC(=O)OC(=O)C[C]=O | 4.357 |
| N-H | COC(=O)CC(=O)OC(=O)C[NH] + [H] | 4.395 |

Cc1cc2ccc(Cc3ccccc3)cc2o1

| bond | radicals formed | bond dissociation enthalpy (eV) |
| --- | --- | --- |
| C-H | Cc1cc2ccc([CH]c3ccccc3)cc2o1 + [H] | 3.582 |
| C-H | [CH2]c1cc2ccc(Cc3ccccc3)cc2o1 + [H] | 3.750 |
| C-C | [CH2]c1ccc2cc(C)oc2c1 + [c]1ccccc1 | 3.890 |
| C-C | Cc1cc2cc[c]cc2o1 + [CH2]c1ccccc1 | 3.939 |
| C-H | Cc1cc2ccc(Cc3c[c]ccc3)cc2o1 + [H] | 4.875 |
| C-H | Cc1cc2ccc(Cc3[c]cccc3)cc2o1 + [H] | 4.882 |
| C-H | Cc1cc2ccc(Cc3cc[c]cc3)cc2o1 + [H] | 4.893 |
| C-H | Cc1cc2[c]cc(Cc3ccccc3)cc2o1 + [H] | 4.907 |
| C-H | Cc1cc2c[c]c(Cc3ccccc3)cc2o1 + [H] | 4.913 |
| C-C | [CH3] + [c]1cc2ccc(Cc3ccccc3)cc2o1 | 4.915 |
| C-H | Cc1cc2ccc(Cc3ccccc3)[c]c2o1 + [H] | 4.980 |
| C-H | Cc1[c]c2ccc(Cc3ccccc3)cc2o1 + [H] | 5.203 |

C=CC1CCCC(N)O1

| bond | radicals formed | bond dissociation enthalpy (eV) |
| --- | --- | --- |
| C-H | C=C[C]1CCCC(N)O1 + [H] | 3.532 |
| C-N | C=CC1CCC[CH]O1 + [NH2] | 3.921 |
| C-H | C=CC1CCC[C](N)O1 + [H] | 4.087 |
| C-C | [CH]=C + NC1CCC[CH]O1 | 4.248 |
| C-H | C=CC1C[CH]CC(N)O1 + [H] | 4.289 |
| C-H | C=CC1CC[CH]C(N)O1 + [H] | 4.371 |
| C-H | C=CC1[CH]CCC(N)O1 + [H] | 4.381 |
| N-H | C=CC1CCCC([NH])O1 + [H] | 4.455 |
| C-H | C=[C]C1CCCC(N)O1 + [H] | 4.746 |
| C-H | [CH]=CC1CCCC(N)O1 + [H] | 4.833 |